Calculated electron affinities of radicals (gas phase, 298.15 K, from a machine-learned potential, ±0.5 kcal/mol)

radical	anion	electron affinity (kcal/mol)
COCC(=S)O[CH]C(N)=O	COCC(=S)O[CH-]C(N)=O	48.7
COCC(=S)OCC([NH])=O	COCC(=S)OCC([NH-])=O	79.2